# Geometry (computed, isolated molecules, Å, at the energy minimum)

36
C13H19N3S
C -0.7555 1.3240 1.2330
C -1.6904 0.9231 2.3712
H -0.7251 -1.7097 -0.4791
H -2.1184 -0.7189 3.7162
H 0.8532 3.2455 -0.0383
C -0.5155 -1.0988 0.3947
H -0.9698 3.4259 1.6390
C -0.1896 3.2125 -0.3683
C 2.5869 -3.6637 -2.7035
H 2.8744 -2.0455 0.6268
N 1.8612 -2.5671 -1.0738
H -0.4609 4.2264 -0.6660
H -0.4124 -0.5242 3.3471
H 0.6341 -3.4516 -3.8014
N 0.8248 -2.5778 -1.9070
C -0.3110 2.2554 -1.5471
S -1.6308 -1.7538 1.6747
H 3.2713 -4.2305 -3.3074
C -1.0698 2.7511 0.7856
H 1.1893 -0.9010 1.7810
C 1.2668 -3.2742 -2.9510
C 1.8951 -1.9432 0.1883
H -1.3361 2.2823 -1.9287
H -1.8893 0.3631 -0.2956
H -0.0661 0.1394 -1.9525
C 0.9054 -1.3060 0.8176
H 0.3408 2.5686 -2.3639
H -1.5977 1.6528 3.1811
C -0.8457 0.3626 0.0419
H -2.7225 0.9657 2.0125
H -2.1196 2.7918 0.4742
H 0.2770 1.3092 1.6075
C -1.4165 -0.4655 2.9225
C 0.0335 0.8354 -1.1175
H 1.0821 0.8021 -0.8052
N 2.9470 -3.2053 -1.5088
SMILES: C(=C/n1nccn1)/[C@H]1SCC[C@@H]2CCCC[C@H]21

36
C13H19N3S
C -1.8630 0.0780 1.2073
H -2.1591 1.0407 1.6033
H 0.5477 -0.5754 0.4366
H -1.8079 3.5822 -1.1758
H 0.5384 3.6146 -0.3413
H 2.5945 2.5181 0.3504
C -1.4097 2.7595 -0.5831
H 2.4850 1.8435 -2.0411
H 2.5925 0.8298 0.8347
C 0.6898 1.5288 0.1274
C -1.5574 -4.3435 2.2023
H 0.3878 1.6977 1.1677
S -2.2271 1.2780 -1.2171
H -2.3708 -0.8036 3.0640
H -1.6513 -0.9174 -0.6573
N -1.6707 -2.2868 1.8287
H -1.6744 -5.2776 2.7201
H 0.3733 2.5770 -1.7497
C -1.3690 0.0341 -0.2091
H 0.3225 -1.2798 -1.8820
H -1.7074 2.9303 0.4539
N -1.9830 -3.2049 2.7413
C 2.2199 1.5283 0.0794
C 2.2191 -0.2606 -1.6820
C 0.1036 2.6758 -0.6975
H 0.3004 0.3842 -2.4348
N -1.0651 -2.7508 0.7383
C -0.9874 -4.0614 0.9565
C 2.7631 1.1069 -1.2833
C 0.6933 -0.2767 -1.6592
H 2.5842 -0.5424 -2.6706
H -0.5357 -4.7141 0.2321
C -1.9870 -0.9364 2.0656
H 3.8536 1.0871 -1.2546
C 0.1634 0.1477 -0.2921
H 2.5940 -1.0109 -0.9789
SMILES: C(=C/n1nccn1)/[C@H]1SCC[C@@H]2CCCC[C@@H]21